Calculated positions (pm), a relaxed molecule. Atoms in the order of the SMILES, hydrogens last

atom x y z
N1 126.8 40.3 -217.1
C2 -0.6 4.8 -153.3
C3 5.5 20.6 -1.6
C4 112.7 -69.4 59.6
O5 244.2 -32.6 24.4
C6 -132.4 -9.8 56.6
C7 -145.5 26.1 202.8
F8 -277.9 9.7 242.2
H9 141.8 140.2 -211.3
H10 124.7 16.8 -315.4
H11 -20.9 -100.0 -176.3
H12 -84.8 63.2 -192.1
H13 32.0 124.5 21.5
H14 91.5 -173.2 30.3
H15 108.3 -65.2 168.4
H16 243.0 -20.1 -71.6
H17 -156.0 -115.7 43.5
H18 -208.4 46.7 2.2
H19 -85.1 -37.4 267.2
H20 -118.8 130.5 220.1

Bonds of each atom but hydrogen, with their lengths:
N1: C2 146.8, H9 101.2, H10 101.1
C2: N1 146.8, C3 152.6, H11 109.2, H12 109.6
C3: C2 152.6, C4 152.8, C6 152.7, H13 109.7
C4: C3 152.8, O5 141.0, H14 109.9, H15 109.0
O5: C4 141.0, H16 96.8
C6: C3 152.7, C7 151.1, H17 109.3, H18 109.2
C7: C6 151.1, F8 139.1, H19 108.8, H20 109.1
F8: C7 139.1

C3 [C@H]: H13, C4, C6 anticlockwise seen from C2

SMILES: NC[C@H](CO)CCF